Tautomeric equilibria, calculated (gas phase, 298.15 K, from a machine-learned potential, ±0.02 eV):

{"tautomer_a": "CC(C)C1CCC(=O)C(C=O)C1", "tautomer_b": "CC(C)C1CCC(O)=C(C=O)C1", "delta_h_a_to_b_ev": -0.207, "delta_g_a_to_b_ev": -0.165, "b_at_equilibrium": ">99"}
{"tautomer_a": "CC(C)C1CCC(=O)C(C=O)C1", "tautomer_b": "CC(C)C1CC=C(O)C(C=O)C1", "delta_h_a_to_b_ev": 0.354, "delta_g_a_to_b_ev": 0.364, "b_at_equilibrium": "<1"}
{"tautomer_a": "CC(C)C1CCC(=O)C(C=O)C1", "tautomer_b": "CC(C)C1CCC(=O)C(=CO)C1", "delta_h_a_to_b_ev": -0.162, "delta_g_a_to_b_ev": -0.125, "b_at_equilibrium": ">99"}
{"tautomer_a": "CC(C)C1CCC(=O)C(C=O)C1", "tautomer_b": "CC(C)C1CC=C(O)C(=CO)C1", "delta_h_a_to_b_ev": 0.449, "delta_g_a_to_b_ev": 0.480, "b_at_equilibrium": "<1"}
{"tautomer_a": "CC(C)C1CCC(=O)C(CN)C1", "tautomer_b": "CC(C)C1CC=C(O)C(CN)C1", "delta_h_a_to_b_ev": 0.343, "delta_g_a_to_b_ev": 0.362, "b_at_equilibrium": "<1"}
{"tautomer_a": "CC(C)C1CCC(=O)C(CN)C1", "tautomer_b": "CC(C)C1CCC(O)=C(CN)C1", "delta_h_a_to_b_ev": 0.272, "delta_g_a_to_b_ev": 0.277, "b_at_equilibrium": "<1"}